## Computed effects of one substituent (gas phase, 298.15 K, ±2 kJ/mol)

### Bond dissociation enthalpy

| substituent | molecule | product | bond dissociation enthalpy (kJ/mol) |
| --- | --- | --- | --- |
| methylsulfonyl | C[Si](C)(C)Cc1cccc(S(C)(=O)=O)c1 | C[Si](C)(C)[CH]c1cccc(S(C)(=O)=O)c1 + [H] | 376.0 |
| oxiranyl | C[Si](C)(C)Cc1cccc(C2CO2)c1 | C[Si](C)(C)[CH]c1cccc(C2CO2)c1 + [H] | 375.7 |
| H | C[Si](C)(C)Cc1ccccc1 | C[Si](C)(C)[CH]c1ccccc1 + [H] | 374.6 |
| phenoxy | C[Si](C)(C)Cc1cccc(Oc2ccccc2)c1 | C[Si](C)(C)[CH]c1cccc(Oc2ccccc2)c1 + [H] | 372.3 |
| cyano | C[Si](C)(C)Cc1cccc(C#N)c1 | C[Si](C)(C)[CH]c1cccc(C#N)c1 + [H] | 381.4 |
| methoxymethyl | COCc1cccc(C[Si](C)(C)C)c1 | COCc1cccc([CH][Si](C)(C)C)c1 + [H] | 374.6 |

| substituent | molecule | product | bond dissociation enthalpy (kJ/mol) |
| --- | --- | --- | --- |
| benzyl | c1ccc(Cc2ccncn2)cc1 | [c]1cncnc1Cc1ccccc1 + [H] | 476.7 |
| cyano | N#Cc1ccncn1 | N#Cc1[c]cncn1 + [H] | 483.9 |
| oxiranyl | c1cc(C2CO2)ncn1 | [c]1cncnc1C1CO1 + [H] | 482.1 |
| chloromethyl | ClCc1ccncn1 | ClCc1[c]cncn1 + [H] | 479.4 |
| 4-fluorophenyl | Fc1ccc(-c2ccncn2)cc1 | Fc1ccc(-c2[c]cncn2)cc1 + [H] | 470.6 |
| acetyl | CC(=O)c1ccncn1 | CC(=O)c1[c]cncn1 + [H] | 485.8 |
| methoxycarbonyl | COC(=O)c1ccncn1 | COC(=O)c1[c]cncn1 + [H] | 485.3 |
| 2-hydroxyethyl | OCCc1ccncn1 | OCCc1[c]cncn1 + [H] | 477.6 |
| dimethylamino | CN(C)c1ccncn1 | CN(C)c1[c]cncn1 + [H] | 469.3 |
| aminomethyl | NCc1ccncn1 | NCc1[c]cncn1 + [H] | 477.3 |
| vinyl | C=Cc1ccncn1 | C=Cc1[c]cncn1 + [H] | 476.7 |
| phenyl | c1ccc(-c2ccncn2)cc1 | [c]1cncnc1-c1ccccc1 + [H] | 471.3 |
| methylsulfonyl | CS(=O)(=O)c1ccncn1 | CS(=O)(=O)c1[c]cncn1 + [H] | 488.8 |
| 4-nitrophenyl | O=[N+]([O-])c1ccc(-c2ccncn2)cc1 | O=[N+]([O-])c1ccc(-c2[c]cncn2)cc1 + [H] | 472.0 |
| trifluoromethoxy | FC(F)(F)Oc1ccncn1 | FC(F)(F)Oc1[c]cncn1 + [H] | 486.9 |
| hydroxymethyl | OCc1ccncn1 | OCc1[c]cncn1 + [H] | 478.1 |
| methylsulfinyl | CS(=O)c1ccncn1 | CS(=O)c1[c]cncn1 + [H] | 491.0 |
| acetoxy | CC(=O)Oc1ccncn1 | CC(=O)Oc1[c]cncn1 + [H] | 478.6 |
| silyl | [SiH3]c1ccncn1 | [SiH3]c1[c]cncn1 + [H] | 473.8 |
| methoxymethyl | COCc1ccncn1 | COCc1[c]cncn1 + [H] | 483.1 |
| dihydroxyboryl | OB(O)c1ccncn1 | OB(O)c1[c]cncn1 + [H] | 479.1 |
| 4-aminophenyl | Nc1ccc(-c2ccncn2)cc1 | Nc1ccc(-c2[c]cncn2)cc1 + [H] | 470.2 |
| carboxy | O=C(O)c1ccncn1 | O=C(O)c1[c]cncn1 + [H] | 489.1 |
| nitro | O=[N+]([O-])c1ccncn1 | O=[N+]([O-])c1[c]cncn1 + [H] | 488.0 |
| difluoromethyl | FC(F)c1ccncn1 | FC(F)c1[c]cncn1 + [H] | 483.4 |
| dimethylphosphino | CP(C)c1ccncn1 | CP(C)c1[c]cncn1 + [H] | 477.8 |
| propynyl | CC#Cc1ccncn1 | CC#Cc1[c]cncn1 + [H] | 479.7 |
| 4-pyridyl | c1cc(-c2ccncn2)ccn1 | [c]1cncnc1-c1ccncc1 + [H] | 472.2 |
| isopropyl | CC(C)c1ccncn1 | CC(C)c1[c]cncn1 + [H] | 476.2 |
| 4-chlorophenyl | Clc1ccc(-c2ccncn2)cc1 | Clc1ccc(-c2[c]cncn2)cc1 + [H] | 470.8 |
| acetamido | CC(=O)Nc1ccncn1 | CC(=O)Nc1[c]cncn1 + [H] | 481.3 |
| 4-methoxyphenyl | COc1ccc(-c2ccncn2)cc1 | COc1ccc(-c2[c]cncn2)cc1 + [H] | 470.7 |
| amino | Nc1ccncn1 | Nc1[c]cncn1 + [H] | 476.5 |
| chloro | Clc1ccncn1 | Clc1[c]cncn1 + [H] | 483.7 |
| allyl | C=CCc1ccncn1 | C=CCc1[c]cncn1 + [H] | 477.5 |
| ethyl | CCc1ccncn1 | CCc1[c]cncn1 + [H] | 476.0 |
| 2-furyl | c1coc(-c2ccncn2)c1 | [c]1cncnc1-c1ccco1 + [H] | 480.9 |
| mercapto | Sc1ccncn1 | Sc1[c]cncn1 + [H] | 479.2 |
| carboxymethyl | O=C(O)Cc1ccncn1 | O=C(O)Cc1[c]cncn1 + [H] | 481.1 |
| cyanomethyl | N#CCc1ccncn1 | N#CCc1[c]cncn1 + [H] | 482.5 |

### Deprotonation enthalpy

| substituent | molecule | product | deprotonation enthalpy (kJ/mol) |
| --- | --- | --- | --- |
| cyano | CC(=O)CS(=O)(=O)NCC#N | CC(=O)CS(=O)(=O)N[CH-]C#N | 1462.6 |
| methoxycarbonyl | COC(=O)CNS(=O)(=O)CC(C)=O | COC(=O)[CH-]NS(=O)(=O)CC(C)=O | 1445.2 |
| formyl | CC(=O)CS(=O)(=O)NCC=O | CC(=O)CS(=O)(=O)N[CH-]C=O | 1414.2 |
| methylsulfonyl | CC(=O)CS(=O)(=O)NCS(C)(=O)=O | CC(=O)CS(=O)(=O)N[CH-]S(C)(=O)=O | 1454.2 |
| acetyl | CC(=O)CNS(=O)(=O)CC(C)=O | CC(=O)[CH-]NS(=O)(=O)CC(C)=O | 1433.5 |
| nitro | CC(=O)CS(=O)(=O)NC[N+](=O)[O-] | CC(=O)CS(=O)(=O)N[CH-][N+](=O)[O-] | 1404.1 |
| carboxy | CC(=O)CS(=O)(=O)NCC(=O)O | CC(=O)CS(=O)(=O)N[CH-]C(=O)O | 1442.8 |